## Isomers, calculated (isolated molecules, 298.15 K)

### C12H14N6O2S (±0.04 eV)

isomer: ΔH relative to the lowest isomer listed (eV)
NC(=O)ON[C@@H]1Cc2cnc(CCc3cnsn3)cc2N1: 0.000
CC(=O)[C@@H]1C[C@@H](OCc2nccnn2)Cc2nnsc2N1: 2.112
C=Cc1cnncc1C(=O)N(c1snnc1C)[C@@H](N)OC: 2.220
C(=N\c1nnno1)/N1CO[C@@H](C[C@H]2Cc3csnc3C2)C1: 2.265
CC(C)(C)c1cnc(C(=O)CS)nc1/N=C/c1nnon1: 2.615
CS[C@@](Oc1ccccc1)(c1nnoc1CN)N(N)C#N: 3.354

### C9H12O (±0.02 eV)

C=C/C=C/C(=O)C1CCC1: 0.000
CC#C[C@@H]1C[C@@H]1/C=C/CO: 1.332
C#CC[C@@H](/C=C/C)OC=C: 1.396
C=CCO[C@@H](C#CC)C=C: 1.651
C=CCCC=C=C[C@@H]1CO1: 1.738

### C8H11NO2 (±0.02 eV)

CC(=O)O[C@@H]1CC[C@H](C#N)C1: 0.000
CO[C@@H]1CC[C@H](CC#N)C1=O: 1.063
COCCC(=N)c1ccco1: 1.756
CC#C/C=C\OCNC(C)=O: 2.210
C#CCOC(=O)/C=C/N(C)C: 2.660

### C13H14N2O2S (±0.012 eV)

CO[C@H]1C[C@@H](C(=O)Nc2ccc3sncc3c2)C1: 0.000
CO[C@H]1C[C@H](C(=O)Nc2ccc3sncc3c2)C1: 0.006

### C5H10FNOS (±0.008 eV)

CO/C(CCF)=N/CS: 0.000
CO/C(CCF)=N\CS: 0.127

### C7H9N (±0.008 eV)

C#CC/N=C/C(=C)C: 0.000
C#CC/N=C\C(=C)C: 0.287

### C6H12N6O2 (±0.03 eV)

CCO[C@@H](NC(=O)CN)n1ncnn1: 0.000
CNCN(C(C)=O)c1nonc1NN: 1.891
ONC[C@@H](c1nnno1)[C@@H]1CCNN1: 3.437

### C6H8O2S (±0.008 eV)

C=C(C=O)CO/C=C\S: 0.000
C=C(C=O)CO/C=C/S: 0.113